# Isomers (calculated, gas phase, 298.15 K, machine-learned potential, ±1.6 kJ/mol)

## C5H10O3Si

| isomer | enthalpy above the lowest of these (kJ/mol) |
| --- | --- |
| C=C[SiH2]OCC(=O)OC | 0 |
| CC(=O)O[C@@H](O)/C=C/[SiH3] | 66 |
| CO/C(O)=C/C(=O)C[SiH3] | 66 |
| O=C(C[SiH3])[C@@H](O)[C@@H]1CO1 | 176 |

## C10H17BClF3N6O3

| isomer | enthalpy above the lowest of these (kJ/mol) |
| --- | --- |
| C[C@@H]1C[C@H](Cn2nnnc2OC(F)(F)F)[C@@H](NN)[C@@](Cl)(B(O)O)C1 | 0 |
| C[C@@H]1C[C@@H](Cn2nnnc2OC(F)(F)F)[C@@H](NN)[C@@](Cl)(B(O)O)C1 | 14 |
| C[C@@H]1C[C@@H](Cn2nnnc2OC(F)(F)F)[C@H](NN)[C@@](Cl)(B(O)O)C1 | 24 |
| C[C@@H]1C[C@@H](Cn2nnnc2OC(F)(F)F)[C@H](NN)[C@](Cl)(B(O)O)C1 | 35 |